Computed positions (pm), a relaxed molecule. Atoms in no particular order

atom x y z
O1 -9.2 -272.1 -100.8
C2 5.6 -135.3 -124.5
H3 -24.0 -280.6 -5.6
H4 68.9 124.5 199.9
H5 -63.5 132.9 -76.0
H6 102.8 -114.0 -170.2
H7 -104.5 144.3 170.4
H8 -71.1 -99.3 -193.9
H9 108.2 116.5 -47.8
C10 -5.3 160.6 129.1
F11 13.0 297.1 113.0
C12 -5.3 -55.5 3.3
C13 10.1 93.8 -5.6
O14 -25.6 -112.9 108.3

SMILES: O=C(CO)CCF